Reaction enthalpies from bond strengths (computed, gas phase, 298.15 K, bond dissociation enthalpies in kJ/mol, machine-learned potential, ±3 kJ/mol):

Brc1cnccc1Cc1ccccc1 + hydrogen sulfide, S → thiophenol, Sc1ccccc1 + Cc1ccncc1Br; broken C-C in Brc1cnccc1Cc1ccccc1 385.7, S-H in hydrogen sulfide, S 380.5; formed C-S in thiophenol, Sc1ccccc1 366.4, C-H in Cc1ccncc1Br 382.3; ΔH 766.2 - 748.7 = 17.5 kJ/mol